Computed bond strengths (gas phase, 298.15 K, machine-learned potential, ±0.02 eV):

CCCCCF:

bond: radicals formed | bond dissociation enthalpy (eV)
C-C: methyl radical, [CH3] + [CH2]CCCF | 3.879
C-C: ethyl radical, [CH2]C + [CH2]CCF | 3.846
C-C: [CH2]CC + [CH2]CF | 3.905
C-C: [CH2]CCC + [CH2]F | 3.984
C-F: [CH2]CCCC + fluorine atom, [F] | 4.909
C-H: [CH2]CCCCF + hydrogen atom, [H] | 4.399
C-H: C[CH]CCCF + hydrogen atom, [H] | 4.281
C-H: CC[CH]CCF + hydrogen atom, [H] | 4.301
C-H: CCC[CH]CF + hydrogen atom, [H] | 4.329
C-H: CCCC[CH]F + hydrogen atom, [H] | 4.318

Fc1nnc(Cl)c(Cl)n1:

C-F: fluorine atom, [F] + Clc1n[c]nnc1Cl | 5.567
C-Cl: Fc1nn[c]c(Cl)n1 + chlorine atom, [Cl] | 4.018
C-Cl: Fc1n[c]c(Cl)nn1 + chlorine atom, [Cl] | 3.930

COC(=O)CC(=O)N(C)CC(C)(C)C:

C-O: methyl radical, [CH3] + CN(CC(C)(C)C)C(=O)CC([O])=O | 3.806
C-O: methoxy radical, C[O] + CN(CC(C)(C)C)C(=O)C[C]=O | 4.330
C-C: CO[C]=O + [CH2]C(=O)N(C)CC(C)(C)C | 3.852
C-C: [CH2]C(=O)OC + CN([C]=O)CC(C)(C)C | 3.474
C-N: COC(=O)C[C]=O + C[N]CC(C)(C)C | 3.928
C-N: COC(=O)CC(=O)[N]CC(C)(C)C + methyl radical, [CH3] | 3.744
C-N: C[N]C(=O)CC(=O)OC + [CH2]C(C)(C)C | 3.943
C-C: [CH2]N(C)C(=O)CC(=O)OC + tert-butyl radical, C[C](C)C | 3.456
C-C: COC(=O)CC(=O)N(C)C[C](C)C + methyl radical, [CH3] | 3.729
C-H: [CH2]OC(=O)CC(=O)N(C)CC(C)(C)C + hydrogen atom, [H] | 4.309
C-H: COC(=O)[CH]C(=O)N(C)CC(C)(C)C + hydrogen atom, [H] | 4.115
C-H: [CH2]N(CC(C)(C)C)C(=O)CC(=O)OC + hydrogen atom, [H] | 3.967
C-H: COC(=O)CC(=O)N(C)[CH]C(C)(C)C + hydrogen atom, [H] | 4.212
C-H: [CH2]C(C)(C)CN(C)C(=O)CC(=O)OC + hydrogen atom, [H] | 4.416

FC(F)(F)c1cscc1Cl:

C-F: fluorine atom, [F] + F[C](F)c1cscc1Cl | 5.243
C-C: F[C](F)F + Clc1[c]csc1 | 4.881
C-Cl: FC(F)(F)c1[c]csc1 + chlorine atom, [Cl] | 4.210
C-H: FC(F)(F)c1[c]scc1Cl + hydrogen atom, [H] | 5.177
C-H: FC(F)(F)c1cs[c]c1Cl + hydrogen atom, [H] | 5.207

C#CCC(=C=O)CC(N)=O:

C-C: [C]#C + [CH2]C(=C=O)CC(N)=O | 4.868
C-C: C#C[CH2] + NC(=O)C[C]=C=O | 3.320
C-C: C#CC[C]=C=O + [CH2]C(N)=O | 3.822
C-C: C#CCC([CH2])=C=O + N[C]=O | 3.316
C-N: C#CCC(=C=O)C[C]=O + amino radical, [NH2] | 4.271
C-H: [C]#CCC(=C=O)CC(N)=O + hydrogen atom, [H] | 5.776
C-H: C#C[CH]C(=C=O)CC(N)=O + hydrogen atom, [H] | 3.417
C-H: C#CCC(=C=O)[CH]C(N)=O + hydrogen atom, [H] | 3.681
N-H: C#CCC(=C=O)CC([NH])=O + hydrogen atom, [H] | 4.874

CSc1cccc(C(F)(F)F)n1:

C-S: methyl radical, [CH3] + FC(F)(F)c1cccc([S])n1 | 3.290
C-S: C[S] + FC(F)(F)c1ccc[c]n1 | 3.723
C-C: CSc1ccc[c]n1 + F[C](F)F | 4.558
C-F: CSc1cccc([C](F)F)n1 + fluorine atom, [F] | 5.152
C-H: [CH2]Sc1cccc(C(F)(F)F)n1 + hydrogen atom, [H] | 4.130
C-H: CSc1[c]ccc(C(F)(F)F)n1 + hydrogen atom, [H] | 4.950
C-H: CSc1c[c]cc(C(F)(F)F)n1 + hydrogen atom, [H] | 4.892
C-H: CSc1cc[c]c(C(F)(F)F)n1 + hydrogen atom, [H] | 5.001